**Computed bond strengths (isolated molecules, 298.15 K, machine-learned potential, ±2 kJ/mol)**

CP(C)(=O)C=CCCO:

| bond | radicals formed | bond dissociation enthalpy (kJ/mol) |
| --- | --- | --- |
| O-H | CP(C)(=O)C=CCC[O] + [H] (hydrogen atom) | 455 |
| C-H | CP(C)(=O)[C]=CCCO + [H] (hydrogen atom) | 442 |
| C-C | [CH]=CP(C)(C)=O + [CH2]CO | 437 |
| C-H | CP(C)(=O)C=[C]CCO + [H] (hydrogen atom) | 437 |
| C-H | [CH2]P(C)(=O)C=CCCO + [H] (hydrogen atom) | 431 |
| C-P | C[P](C)=O + [CH]=CCCO | 415 |
| C-O | [CH2]CC=CP(C)(C)=O + [OH] (hydroxyl radical) | 410 |
| C-H | CP(C)(=O)C=CC[CH]O + [H] (hydrogen atom) | 387 |
| C-H | CP(C)(=O)C=C[CH]CO + [H] (hydrogen atom) | 372 |
| C-P | [CH3] (methyl radical) + C[P](=O)C=CCCO | 362 |
| C-C | [CH2]C=CP(C)(C)=O + [CH2]O | 316 |

CP(C)(=O)C=CCCl:

| bond | radicals formed | bond dissociation enthalpy (kJ/mol) |
| --- | --- | --- |
| C-H | CP(C)(=O)C=[C]CCl + [H] (hydrogen atom) | 453 |
| C-H | CP(C)(=O)[C]=CCCl + [H] (hydrogen atom) | 449 |
| C-H | [CH2]P(C)(=O)C=CCCl + [H] (hydrogen atom) | 431 |
| C-C | [CH]=CP(C)(C)=O + [CH2]Cl | 414 |
| C-P | C[P](C)=O + [CH]=CCCl | 406 |
| C-P | [CH3] (methyl radical) + C[P](=O)C=CCCl | 358 |
| C-H | CP(C)(=O)C=C[CH]Cl + [H] (hydrogen atom) | 349 |
| C-Cl | [CH2]C=CP(C)(C)=O + [Cl] (chlorine atom) | 291 |

CP(C)CC=CCCO:

| bond | radicals formed | bond dissociation enthalpy (kJ/mol) |
| --- | --- | --- |
| C-H | CP(C)C[C]=CCCO + [H] (hydrogen atom) | 451 |
| C-H | CP(C)CC=[C]CCO + [H] (hydrogen atom) | 451 |
| O-H | CP(C)CC=CCC[O] + [H] (hydrogen atom) | 444 |
| C-C | [CH]=CCP(C)C + [CH2]CO | 429 |
| C-H | [CH2]P(C)CC=CCCO + [H] (hydrogen atom) | 408 |
| C-C | [CH2]P(C)C + [CH]=CCCO | 406 |
| C-O | [CH2]CC=CCP(C)C + [OH] (hydroxyl radical) | 400 |
| C-H | CP(C)CC=CC[CH]O + [H] (hydrogen atom) | 394 |
| C-H | CP(C)CC=C[CH]CO + [H] (hydrogen atom) | 364 |
| C-H | CP(C)[CH]C=CCCO + [H] (hydrogen atom) | 358 |
| C-P | [CH3] (methyl radical) + C[P]CC=CCCO | 313 |
| C-C | [CH2]C=CCP(C)C + [CH2]O | 304 |
| C-P | C[P]C + [CH2]C=CCCO | 250 |

CP(C)CC=CF:

| bond | radicals formed | bond dissociation enthalpy (kJ/mol) |
| --- | --- | --- |
| C-F | [CH]=CCP(C)C + [F] (fluorine atom) | 521 |
| C-H | CP(C)CC=[C]F + [H] (hydrogen atom) | 474 |
| C-H | CP(C)C[C]=CF + [H] (hydrogen atom) | 466 |
| C-C | [CH2]P(C)C + [CH]=CF | 420 |
| C-H | [CH2]P(C)CC=CF + [H] (hydrogen atom) | 407 |
| C-H | CP(C)[CH]C=CF + [H] (hydrogen atom) | 355 |
| C-P | [CH3] (methyl radical) + C[P]CC=CF | 312 |
| C-P | C[P]C + [CH2]C=CF | 249 |

CS(=O)(=O)C=CCC=O:

| bond | radicals formed | bond dissociation enthalpy (kJ/mol) |
| --- | --- | --- |
| C-H | CS(=O)(=O)[C]=CCC=O + [H] (hydrogen atom) | 463 |
| C-H | CS(=O)(=O)C=[C]CC=O + [H] (hydrogen atom) | 442 |
| C-H | [CH2]S(=O)(=O)C=CCC=O + [H] (hydrogen atom) | 436 |
| C-C | [CH]=CS(C)(=O)=O + [CH2]C=O | 393 |
| C-H | CS(=O)(=O)C=CC[C]=O + [H] (hydrogen atom) | 375 |
| C-H | CS(=O)(=O)C=C[CH]C=O + [H] (hydrogen atom) | 344 |
| C-S | C[S](=O)=O + [CH]=CCC=O | 339 |
| C-S | [CH3] (methyl radical) + O=CCC=C[S](=O)=O | 303 |
| C-C | [CH2]C=CS(C)(=O)=O + [CH]=O (formyl radical) | 285 |

CS(=O)(=O)C=CCCN:

| bond | radicals formed | bond dissociation enthalpy (kJ/mol) |
| --- | --- | --- |
| C-H | CS(=O)(=O)[C]=CCCN + [H] (hydrogen atom) | 467 |
| C-H | CS(=O)(=O)C=[C]CCN + [H] (hydrogen atom) | 444 |
| C-H | [CH2]S(=O)(=O)C=CCCN + [H] (hydrogen atom) | 436 |
| C-C | [CH]=CS(C)(=O)=O + [CH2]CN | 430 |
| N-H | CS(=O)(=O)C=CCC[NH] + [H] (hydrogen atom) | 418 |
| C-H | CS(=O)(=O)C=CC[CH]N + [H] (hydrogen atom) | 385 |
| C-N | [CH2]CC=CS(C)(=O)=O + [NH2] (amino radical) | 362 |
| C-H | CS(=O)(=O)C=C[CH]CN + [H] (hydrogen atom) | 359 |
| C-S | C[S](=O)=O + [CH]=CCCN | 342 |
| C-S | [CH3] (methyl radical) + NCCC=C[S](=O)=O | 300 |
| C-C | [CH2]C=CS(C)(=O)=O + [CH2]N | 288 |

CS(=O)(=O)C=CCF:

| bond | radicals formed | bond dissociation enthalpy (kJ/mol) |
| --- | --- | --- |
| C-H | CS(=O)(=O)[C]=CCF + [H] (hydrogen atom) | 473 |
| C-H | CS(=O)(=O)C=[C]CF + [H] (hydrogen atom) | 461 |
| C-H | [CH2]S(=O)(=O)C=CCF + [H] (hydrogen atom) | 437 |
| C-C | [CH]=CS(C)(=O)=O + [CH2]F | 430 |
| C-F | [CH2]C=CS(C)(=O)=O + [F] (fluorine atom) | 407 |
| C-H | CS(=O)(=O)C=C[CH]F + [H] (hydrogen atom) | 353 |
| C-S | C[S](=O)=O + [CH]=CCF | 342 |
| C-S | [CH3] (methyl radical) + O=[S](=O)C=CCF | 303 |

CS(=O)(=O)C=CCN:

| bond | radicals formed | bond dissociation enthalpy (kJ/mol) |
| --- | --- | --- |
| C-H | CS(=O)(=O)[C]=CCN + [H] (hydrogen atom) | 469 |
| C-H | CS(=O)(=O)C=[C]CN + [H] (hydrogen atom) | 451 |
| C-H | [CH2]S(=O)(=O)C=CCN + [H] (hydrogen atom) | 436 |
| N-H | CS(=O)(=O)C=CC[NH] + [H] (hydrogen atom) | 421 |
| C-C | [CH]=CS(C)(=O)=O + [CH2]N | 400 |
| C-S | C[S](=O)=O + [CH]=CCN | 346 |
| C-H | CS(=O)(=O)C=C[CH]N + [H] (hydrogen atom) | 315 |
| C-N | [CH2]C=CS(C)(=O)=O + [NH2] (amino radical) | 302 |
| C-S | [CH3] (methyl radical) + NCC=C[S](=O)=O | 301 |